Distorted molecules: calculated positions (Å) and forces (eV/Å, ±0.009); atoms in the order of the SMILES, hydrogens last

CC(=O)CC[C@@H](C)OC(=O)CC(=O)O:

Energy above the relaxed shape: 0.630 eV

Positions:
C1 2.040 -2.190 1.390
C2 1.174 -2.142 0.153
O3 1.667 -2.449 -0.954
C4 -0.284 -1.682 0.261
C5 -0.883 -1.319 -1.033
C6 -0.278 -0.074 -1.645
C7 -0.897 0.309 -3.041
O8 -0.523 1.070 -0.817
C9 0.471 1.450 0.044
O10 1.530 0.921 0.181
C11 -0.021 2.624 0.832
C12 -0.802 2.172 2.061
O13 -0.989 1.054 2.365
O14 -1.259 3.273 2.771
H15 1.421 -2.668 2.208
H16 2.198 -1.137 1.712
H17 2.909 -2.647 1.205
H18 -0.781 -2.587 0.702
H19 -0.348 -0.909 1.028
H20 -1.972 -1.152 -0.895
H21 -0.773 -2.119 -1.750
H22 0.778 -0.170 -1.752
H23 -0.468 1.165 -3.427
H24 -0.733 -0.536 -3.701
H25 -1.951 0.447 -2.885
H26 0.869 3.189 1.221
H27 -0.593 3.335 0.277
H28 -1.730 2.910 3.501

Forces:
C1 -4.684 2.117 1.510
C2 1.293 -0.162 -2.308
O3 -1.142 0.489 2.051
C4 1.086 -1.628 1.678
C5 -1.244 0.792 -0.755
C6 -0.763 0.662 -1.656
C7 -0.116 -2.607 2.264
O8 0.692 0.421 0.976
C9 -1.736 0.031 -0.716
O10 0.538 -0.297 -0.031
C11 1.379 0.672 1.557
C12 0.274 2.871 -0.833
O13 -0.466 -1.845 0.849
O14 1.021 -0.722 -1.588
H15 0.933 0.341 -0.698
H16 -0.018 -0.631 -0.200
H17 3.144 -1.808 -0.594
H18 0.096 0.717 -0.283
H19 -0.110 0.027 -0.095
H20 0.491 -0.023 -0.135
H21 0.101 -0.286 -0.182
H22 0.780 -0.256 -0.013
H23 0.943 1.749 -0.721
H24 -0.058 0.019 -0.220
H25 -0.522 0.125 -0.144
H26 -0.724 -0.551 -0.314
H27 -0.502 0.176 -0.490
H28 -0.684 -0.394 1.090

C[S@@](=O)/C=C/C=C/C=C\C1CC1:

Energy above the relaxed shape: 2.985 eV

Positions:
C1 0.333 4.725 2.355
S2 1.678 3.738 1.971
O3 1.709 2.797 3.008
C4 0.959 3.002 0.574
C5 0.523 1.713 0.457
C6 0.149 1.017 -0.686
C7 -0.258 -0.232 -0.784
C8 -0.854 -0.860 -1.828
C9 -1.157 -2.176 -1.811
C10 -1.005 -3.203 -0.770
C11 0.375 -3.399 -0.166
C12 -0.403 -4.472 -1.053
H13 0.618 5.271 3.306
H14 -0.567 4.142 2.630
H15 0.144 5.459 1.734
H16 0.810 3.677 -0.371
H17 0.901 1.299 1.291
H18 0.014 1.610 -1.634
H19 -0.018 -0.895 0.140
H20 -0.914 -0.350 -2.805
H21 -1.663 -2.644 -2.887
H22 -1.835 -3.230 -0.109
H23 1.150 -2.836 -0.567
H24 0.279 -3.644 0.834
H25 0.091 -4.603 -1.907
H26 -0.712 -5.295 -0.583

Forces:
C1 -0.665 -1.165 5.225
S2 0.699 2.260 -3.498
O3 0.593 -3.754 3.782
C4 -1.814 0.761 -4.264
C5 2.234 3.234 0.079
C6 -1.172 2.169 -3.071
C7 1.844 -1.587 5.195
C8 -0.531 -1.808 -3.292
C9 -1.940 -1.586 -4.258
C10 -0.057 2.066 0.077
C11 -3.222 -1.838 -1.102
C12 1.871 3.035 1.446
H13 -0.074 -0.713 -0.801
H14 0.551 0.039 -0.487
H15 -1.043 3.376 -3.633
H16 0.477 -0.813 1.928
H17 0.272 -2.893 3.033
H18 0.112 -0.216 1.012
H19 -0.814 1.142 -1.451
H20 -0.341 -0.073 0.661
H21 1.451 1.471 3.060
H22 -0.534 -0.007 0.737
H23 1.250 0.529 -0.518
H24 0.665 -0.090 1.875
H25 1.385 -0.574 -3.517
H26 -1.193 -2.965 1.785

C=C[C@@H](Cl)N/C=C/c1ccc(C)cc1:

Energy above the relaxed shape: 0.424 eV

Positions:
C1 -4.962 -1.898 1.510
C2 -4.501 -1.876 0.287
C3 -3.178 -1.259 -0.181
Cl4 -3.516 -0.340 -1.758
N5 -2.647 -0.401 0.816
C6 -1.339 0.074 0.716
C7 -0.472 -0.227 -0.262
C8 0.912 0.265 -0.293
C9 1.609 0.227 -1.526
C10 2.886 0.679 -1.601
C11 3.593 1.141 -0.464
C12 5.002 1.600 -0.521
C13 2.881 1.167 0.777
C14 1.557 0.692 0.858
H15 -5.888 -2.412 1.738
H16 -4.398 -1.412 2.335
H17 -5.076 -2.314 -0.556
H18 -2.496 -1.987 -0.422
H19 -3.340 0.239 1.254
H20 -1.076 0.733 1.541
H21 -0.794 -0.779 -1.120
H22 1.082 -0.116 -2.379
H23 3.410 0.686 -2.552
H24 5.210 2.407 0.207
H25 5.688 0.765 -0.380
H26 5.232 2.032 -1.532
H27 3.417 1.545 1.680
H28 1.123 0.685 1.802

Forces:
C1 0.142 0.405 1.919
C2 0.556 -0.072 -2.845
C3 -2.491 2.171 1.807
Cl4 0.012 -0.292 0.089
N5 -0.652 0.207 0.154
C6 -0.352 0.213 0.162
C7 0.287 0.524 0.343
C8 -0.346 -0.729 -0.348
C9 -1.018 0.250 1.599
C10 1.885 0.534 0.259
C11 -1.827 -0.032 1.079
C12 0.652 0.967 -1.027
C13 0.727 -0.077 -0.675
C14 2.096 0.712 -1.422
H15 0.090 0.206 0.033
H16 -0.541 -0.574 -0.595
H17 0.433 0.182 0.776
H18 1.619 -1.607 -0.737
H19 0.954 -0.795 -0.658
H20 0.068 -0.140 -0.220
H21 -0.178 -0.280 -0.324
H22 -0.298 -0.261 -0.734
H23 -0.059 -0.055 0.014
H24 -0.080 -0.625 -0.240
H25 0.100 0.101 0.176
H26 -0.182 -0.404 0.821
H27 -0.601 -0.418 -0.789
H28 -0.995 -0.111 1.386

COC(=O)C/C(=N/C[Si](C)(C)C)OC:

Energy above the relaxed shape: 2.159 eV

Positions:
C1 -3.792 -2.777 -0.281
O2 -2.540 -2.921 0.299
C3 -1.600 -2.033 -0.109
O4 -1.823 -1.256 -0.870
C5 -0.343 -2.382 0.628
C6 0.691 -1.233 0.470
N7 0.823 -0.374 1.391
C8 1.846 0.697 1.123
Si9 0.997 2.191 0.430
C10 -0.505 2.716 1.564
C11 0.359 1.710 -1.283
C12 2.220 3.597 0.282
O13 1.425 -1.298 -0.664
C14 1.228 -2.203 -1.706
H15 -4.525 -3.503 0.138
H16 -4.231 -1.727 -0.168
H17 -3.774 -2.941 -1.369
H18 0.040 -3.328 0.368
H19 -0.593 -2.340 1.802
H20 2.215 1.002 2.111
H21 2.601 0.378 0.516
H22 -1.081 1.926 1.736
H23 -0.071 3.003 2.525
H24 -0.921 3.641 1.105
H25 1.137 1.493 -1.960
H26 -0.263 2.691 -1.695
H27 -0.470 1.038 -1.249
H28 1.842 4.434 -0.211
H29 2.995 3.196 -0.377
H30 2.711 3.850 1.263
H31 1.862 -2.006 -2.444
H32 1.430 -3.225 -1.355
H33 0.140 -2.235 -2.032

Forces:
C1 -2.427 1.090 -0.947
O2 0.019 -0.860 0.946
C3 0.992 -7.386 6.282
O4 -1.215 7.407 -6.740
C5 0.225 3.193 3.434
C6 -1.118 -2.203 -0.209
N7 0.980 0.679 -0.857
C8 -2.639 0.236 2.682
Si9 -1.677 0.570 -0.043
C10 4.228 3.366 -1.393
C11 -2.267 3.973 0.392
C12 1.261 -1.705 1.279
O13 1.098 1.810 0.362
C14 -4.422 -2.519 3.058
H15 0.919 0.477 0.026
H16 0.732 -1.311 0.135
H17 0.228 -0.045 0.264
H18 0.296 -1.094 -0.290
H19 0.443 -0.410 -2.727
H20 0.219 -0.238 -0.220
H21 2.179 -0.910 -1.544
H22 -2.986 -2.928 0.355
H23 0.001 0.124 0.012
H24 -0.286 -0.930 0.375
H25 0.607 -0.514 -0.905
H26 1.826 -1.990 0.798
H27 -0.068 -1.126 -0.011
H28 -0.733 1.505 -0.496
H29 0.242 0.097 0.075
H30 -0.571 -0.076 -0.996
H31 2.404 1.210 -3.002
H32 0.140 0.117 -0.095
H33 1.371 0.390 -0.002

C[Si](C)(C)[C@@H](O)[C@H](O)CB(O)O:

Energy above the relaxed shape: 1.038 eV

Positions:
C1 1.670 1.449 -2.520
Si2 1.494 0.638 -0.879
C3 2.441 -0.878 -0.737
C4 1.943 1.733 0.567
C5 -0.341 0.334 -0.696
O6 -0.833 -0.668 -1.657
C7 -0.830 -0.279 0.622
O8 -0.241 -1.554 0.870
C9 -2.353 -0.279 0.816
B10 -2.877 -1.033 2.114
O11 -4.077 -0.625 2.593
O12 -2.104 -1.956 2.808
H13 1.388 0.799 -3.372
H14 1.136 2.387 -2.631
H15 2.781 1.696 -2.646
H16 2.168 -1.627 -1.589
H17 2.390 -1.387 0.228
H18 3.426 -0.796 -0.980
H19 1.366 2.636 0.524
H20 1.869 1.312 1.507
H21 2.972 2.163 0.373
H22 -0.899 1.318 -0.884
H23 -0.517 -0.343 -2.535
H24 -0.407 0.321 1.476
H25 -0.374 -2.001 -0.031
H26 -2.780 0.675 0.650
H27 -2.811 -0.880 -0.088
H28 -4.313 -1.075 3.398
H29 -1.286 -2.110 2.275

Forces:
C1 1.837 0.246 -0.920
Si2 -0.726 0.696 1.144
C3 -1.833 -3.096 -1.368
C4 1.589 1.749 -2.837
C5 -1.755 -0.327 -0.086
O6 0.839 1.121 -1.367
C7 0.430 1.952 2.097
O8 -0.524 -1.021 -2.786
C9 -0.269 -2.968 -2.061
B10 1.193 0.281 0.381
O11 -0.223 -0.032 -0.066
O12 -0.155 0.457 -1.119
H13 0.190 0.226 0.425
H14 -0.149 0.106 0.127
H15 -1.388 -0.308 -0.057
H16 -0.186 0.978 1.588
H17 -0.299 0.087 -0.193
H18 3.067 0.846 -0.355
H19 -0.740 0.458 0.177
H20 -0.005 -0.961 1.829
H21 -0.706 -0.788 0.484
H22 0.588 -1.160 0.413
H23 -0.544 -0.724 1.001
H24 -0.355 -0.143 -0.825
H25 0.410 0.452 1.865
H26 -0.269 1.150 0.238
H27 0.811 0.828 1.431
H28 -0.130 -0.240 0.328
H29 -0.695 0.134 0.516

CS[C@@H]1CC[C@H](S(C)(=O)=O)C1=O:

Energy above the relaxed shape: 6.952 eV

Positions:
C1 0.585 0.041 -3.032
S2 0.291 1.337 -2.158
C3 -1.195 1.005 -1.036
C4 -1.387 2.030 0.133
C5 -0.308 1.598 1.017
C6 -0.201 0.087 1.104
S7 1.097 -0.697 1.439
C8 0.929 -2.418 1.564
O9 2.320 -0.374 0.367
O10 1.628 -0.321 2.714
C11 -0.794 -0.395 -0.343
O12 -0.940 -1.422 -0.753
H13 -0.308 -0.284 -3.420
H14 1.076 -0.730 -2.570
H15 1.459 0.373 -3.551
H16 -2.227 0.786 -1.804
H17 -1.189 2.887 -0.188
H18 -2.278 1.937 0.621
H19 -0.567 1.824 2.272
H20 0.624 1.871 0.870
H21 -1.074 -0.358 1.636
H22 1.912 -2.969 1.736
H23 0.295 -2.786 2.410
H24 0.456 -2.659 0.527

Forces:
C1 1.533 -2.945 -1.665
S2 -1.794 6.747 5.212
C3 -2.479 -2.418 -2.305
C4 1.289 -7.680 -0.904
C5 -2.478 -1.869 7.696
C6 -8.494 0.554 -3.719
S7 14.323 -0.854 -0.351
C8 -1.516 -2.415 -1.944
O9 -5.681 -1.532 2.707
O10 -0.809 0.648 1.534
C11 0.650 10.053 2.240
O12 -0.927 -7.837 -2.882
H13 -1.395 -1.084 -2.348
H14 0.653 -2.348 1.961
H15 -0.118 0.342 -1.935
H16 2.932 0.699 2.334
H17 1.126 7.460 -2.539
H18 -2.570 -0.201 0.734
H19 0.854 0.101 -3.604
H20 4.257 2.295 -1.133
H21 0.666 0.328 0.528
H22 -0.932 1.536 -0.683
H23 0.092 0.871 -0.815
H24 0.820 -0.454 1.883